Geometry and vibrations (computed, gas phase, Å, at the energy minimum)

**C1CN[C@]23CCCC[C@H]2NC[C@H]3C1, C11H20N2**

33
C11H20N2
H 1.738 0.863 -0.161
H 0.022 -1.968 -1.788
N -0.361 2.047 1.314
H -0.052 0.735 -2.571
H 1.788 0.979 2.212
H 3.086 -0.941 0.532
N -0.800 -1.348 0.019
H -1.715 -1.305 0.456
C 1.524 -1.144 2.022
H 0.745 0.299 3.448
C -1.055 0.699 -2.139
C 2.016 -1.155 0.567
H 2.326 -1.441 2.697
H 0.717 -1.867 2.135
C -1.010 1.013 -0.659
H -1.119 0.214 2.040
C -1.658 -0.704 -2.283
H -1.615 -1.043 -3.320
C -0.967 -1.741 -1.386
H -2.034 0.909 -0.273
H -1.529 -2.675 -1.404
H -1.662 1.426 -2.681
C -0.220 0.590 1.534
H 1.396 -0.363 -1.351
C -0.188 -0.021 0.120
H -2.715 -0.652 -2.008
C 1.000 0.239 2.389
H 0.421 2.541 1.716
H 0.455 2.603 -0.602
C -0.495 2.332 -0.129
C 1.281 -0.120 -0.296
H 1.875 -2.150 0.146
H -1.197 3.151 -0.294

Frequencies (harmonic, cm-1): 89, 138, 176, 204, 228, 247, 310, 342, 354, 400, 431, 468, 475, 502, 516, 589, 593, 633, 723, 735, 790, 812, 862, 863, 884, 893, 912, 941, 961, 976, 1001, 1010, 1037, 1054, 1069, 1084, 1104, 1109, 1131, 1147, 1155, 1170, 1182, 1198, 1210, 1220, 1250, 1255, 1280, 1293, 1316, 1320, 1326, 1345, 1360, 1365, 1366, 1376, 1378, 1384, 1388, 1399, 1426, 1458, 1479, 1484, 1489, 1494, 1500, 1505, 1509, 1521, 1536, 2971, 2977, 3000, 3011, 3018, 3034, 3037, 3041, 3051, 3055, 3068, 3071, 3079, 3082, 3084, 3091, 3099, 3106, 3481, 3564
Zero-point energy: 805.4 kJ/mol
Entropy at 298.15 K (vibrations below 60 cm^-1 counted as 60): 418.1 J/(mol K)
Rotational constants (GHz): 1.222, 0.817, 0.598

**C1CN[C@]23CCCC[C@@H]2NC[C@@H]3C1, C11H20N2**

33
C11H20N2
H 3.214 -0.348 1.245
H 2.987 2.161 1.404
H -1.422 -1.518 -2.441
C -0.986 0.529 -2.025
H -0.647 0.729 -3.041
C -1.930 -0.658 -2.000
H 0.692 3.131 1.540
N 0.189 0.222 -1.216
H -0.450 -2.817 -0.830
C 1.121 -0.657 0.858
C 0.877 2.233 0.948
C 2.380 0.176 0.777
H -1.220 1.875 0.524
H 0.876 -0.782 1.921
H 1.971 1.310 2.550
C -0.370 1.343 0.957
H 2.656 0.342 -0.269
C -0.089 0.038 0.215
C 2.116 1.510 1.484
H -2.939 -1.864 -0.507
H -0.515 -3.108 0.904
H 0.884 0.944 -1.341
C -2.335 -0.955 -0.562
H -2.966 -0.138 -0.201
H -0.637 1.107 1.991
N 1.161 -1.988 0.262
C -1.123 -1.083 0.355
H -1.524 1.424 -1.677
C -0.267 -2.365 0.145
H 1.506 -1.859 -0.682
H -2.813 -0.450 -2.606
H 1.073 2.582 -0.070
H -1.471 -1.070 1.391

Frequencies (harmonic, cm-1): 108, 132, 187, 198, 220, 295, 299, 337, 369, 377, 440, 457, 481, 490, 540, 590, 613, 674, 705, 788, 809, 849, 853, 862, 875, 885, 918, 939, 961, 966, 981, 1003, 1016, 1065, 1075, 1082, 1100, 1116, 1122, 1135, 1146, 1160, 1188, 1190, 1210, 1229, 1244, 1275, 1284, 1303, 1312, 1327, 1339, 1346, 1356, 1366, 1372, 1376, 1376, 1382, 1395, 1406, 1418, 1482, 1485, 1488, 1489, 1496, 1499, 1503, 1514, 1516, 1521, 2944, 2983, 3015, 3016, 3021, 3023, 3028, 3035, 3040, 3051, 3062, 3067, 3074, 3078, 3080, 3086, 3089, 3098, 3504, 3547
Zero-point energy: 806.0 kJ/mol
Entropy at 298.15 K (vibrations below 60 cm^-1 counted as 60): 415.3 J/(mol K)
Rotational constants (GHz): 1.326, 0.749, 0.606